# Electron affinities of radicals (calculated, isolated molecules, 298.15 K, from a machine-learned potential, ±0.5 kcal/mol)

radical: anion; electron affinity (kcal/mol)
C=CC[C](C#N)OC(C)=O: C=CC[C-](C#N)OC(C)=O; 41.8
[CH2]C(=O)OC(C)CC=C: C=CCC(C)OC([CH2-])=O; 42.2
[CH2]C(=O)OC(C=C)CC=C: C=CCC(C=C)OC([CH2-])=O; 44.0
[CH2]C(=O)OC(CC=C)CC1CO1: C=CCC(CC1CO1)OC([CH2-])=O; 47.7
[CH2]C(=O)OC(C#N)CC=C: C=CCC(C#N)OC([CH2-])=O; 54.5